Electron affinities of radicals (calculated, isolated molecules, 298.15 K, ±0.6 kcal/mol):

| radical | anion | electron affinity (kcal/mol) |
| --- | --- | --- |
| CN(C)C1C[N]C1 | CN(C)C1C[N-]C1 | 14.0 |
| CN(C)C1CSC2CC[N]C21 | CN(C)C1CSC2CC[N-]C21 | 27.1 |
| CN(C)C1CSC[C](C(=O)NC2CCCC2)C1 | CN(C)C1CSC[C-](C(=O)NC2CCCC2)C1 | 36.3 |
| CN(C)C1Cc2c(sc(Cl)c2S)C[N]1 | CN(C)C1Cc2c(sc(Cl)c2S)C[N-]1 | 37.1 |
| CN(C)C1NC2CC[N]C2(NC(=O)c2ccccc2)CS1 | CN(C)C1NC2CC[N-]C2(NC(=O)c2ccccc2)CS1 | 40.1 |
| CN(C)C1Cc2c(sc(Cl)c2[S])CN1 | CN(C)C1Cc2c(sc(Cl)c2[S-])CN1 | 59.2 |
| CN(C)C1CSCC(C(=O)[N]C2CCCC2)C1 | CN(C)C1CSCC(C(=O)[N-]C2CCCC2)C1 | 69.1 |
| CN(C)C1NC2CCNC2([N]C(=O)c2ccccc2)CS1 | CN(C)C1NC2CCNC2([N-]C(=O)c2ccccc2)CS1 | 75.0 |